## Deprotonation enthalpies, computed (isolated molecules, 298.15 K, ±0.5 kcal/mol)

### CCC(C)C(=O)OC

ion formed,atom,deprotonation enthalpy (kcal/mol)
CC[C-](C)C(=O)OC,C,373.4

### COC(=O)COC(=O)c1cccc(C(N)=O)c1

ion formed,atom,deprotonation enthalpy (kcal/mol)
COC(=O)COC(=O)c1cccc(C([NH-])=O)c1,N,349.0
COC(=O)[CH-]OC(=O)c1cccc(C(N)=O)c1,C,356.9

### CS(=O)(=O)COS(=O)(=O)O

ion formed,atom,deprotonation enthalpy (kcal/mol)
CS(=O)(=O)COS(=O)(=O)[O-],O,302.2
[CH2-]S(=O)(=O)COS(=O)(=O)O,C,339.6
CS(=O)(=O)[CH-]OS(=O)(=O)O,C,343.2

### NC(=O)CN=CCCl

ion formed,atom,deprotonation enthalpy (kcal/mol)
[NH-]C(=O)CN=CCCl,N,354.5

### CC(=O)OCSCCO

ion formed,atom,deprotonation enthalpy (kcal/mol)
[CH2-]C(=O)OCSCCO,C,359.6
CC(=O)OCSCC[O-],O,364.8

### C#Cn1ccnn1

ion formed,atom,deprotonation enthalpy (kcal/mol)
[C-]#Cn1ccnn1,C,358.9

### CC(=O)N(C)CC1CCC1

ion formed,atom,deprotonation enthalpy (kcal/mol)
[CH2-]C(=O)N(C)CC1CCC1,C,375.2

### C#CC1CCC(N(C)C)C1

ion formed,atom,deprotonation enthalpy (kcal/mol)
[C-]#CC1CCC(N(C)C)C1,C,378.6